Effects of one substituent, calculated (isolated molecules, 298.15 K, ±0.8 kcal/mol)

**Bond dissociation enthalpy**

substituent: molecule; product; bond dissociation enthalpy (kcal/mol)
- 4-methoxyphenyl: COc1ccc(CCOC(C)=O)cc1; [CH2]c1ccc(OC)cc1 + [CH2]OC(C)=O; 77.5
- 4-fluorophenyl: CC(=O)OCCc1ccc(F)cc1; [CH2]OC(C)=O + [CH2]c1ccc(F)cc1; 77.9
- phenoxy: CC(=O)OCCOc1ccccc1; [CH2]OC(C)=O + [CH2]Oc1ccccc1; 87.1
- tert-butyl: CC(=O)OCCC(C)(C)C; [CH2]OC(C)=O + [CH2]C(C)(C)C; 88.9
- carboxymethyl: CC(=O)OCCCC(=O)O; [CH2]OC(C)=O + [CH2]CC(=O)O; 90.0
- 2-oxopropyl: CC(=O)CCCOC(C)=O; [CH2]CC(C)=O + [CH2]OC(C)=O; 91.1
- difluoromethyl: CC(=O)OCCC(F)F; [CH2]OC(C)=O + [CH2]C(F)F; 91.7
- methylsulfonyl: CC(=O)OCCS(C)(=O)=O; [CH2]OC(C)=O + [CH2]S(C)(=O)=O; 92.4

**Hydrogenation of the C=N bond with [H][H]**

substituent: molecule; product; reaction enthalpy (kcal/mol)
- acetamido: CC(=O)NCC(=N)c1ccc([N+](=O)[O-])cc1; CC(=O)NCC(N)c1ccc([N+](=O)[O-])cc1; -22.0
- 2-furyl: N=C(Cc1ccco1)c1ccc([N+](=O)[O-])cc1; NC(Cc1ccco1)c1ccc([N+](=O)[O-])cc1; -21.8
- 4-pyridyl: N=C(Cc1ccncc1)c1ccc([N+](=O)[O-])cc1; NC(Cc1ccncc1)c1ccc([N+](=O)[O-])cc1; -21.4
- 2-thienyl: N=C(Cc1cccs1)c1ccc([N+](=O)[O-])cc1; NC(Cc1cccs1)c1ccc([N+](=O)[O-])cc1; -21.4
- isopropenyl: C=C(C)CC(=N)c1ccc([N+](=O)[O-])cc1; C=C(C)CC(N)c1ccc([N+](=O)[O-])cc1; -20.8
- H: CC(=N)c1ccc([N+](=O)[O-])cc1; CC(N)c1ccc([N+](=O)[O-])cc1; -19.9

**Loss of hydrogen bromide**

substituent: molecule; product; reaction enthalpy (kcal/mol)
- formyl: O=CCC(Br)c1cccs1; O=CC=Cc1cccs1 + Br; 8.2
- isopropenyl: C=C(C)CC(Br)c1cccs1; C=C(C)C=Cc1cccs1 + Br; 8.5
- phenoxy: BrC(COc1ccccc1)c1cccs1; C(=Cc1cccs1)Oc1ccccc1 + Br; 10.4
- 4-(trifluoromethyl)phenyl: FC(F)(F)c1ccc(CC(Br)c2cccs2)cc1; FC(F)(F)c1ccc(C=Cc2cccs2)cc1 + Br; 10.9
- nitro: O=[N+]([O-])CC(Br)c1cccs1; O=[N+]([O-])C=Cc1cccs1 + Br; 11.8
- tert-butyl: CC(C)(C)CC(Br)c1cccs1; CC(C)(C)C=Cc1cccs1 + Br; 11.9
- allyl: C=CCCC(Br)c1cccs1; C=CCC=Cc1cccs1 + Br; 14.2
- H: CC(Br)c1cccs1; C=Cc1cccs1 + Br; 15.1